# Calculated vibrations of C[C@H](CS(=O)(=O)[C@H]1CC[C@@H](Cl)[C@@H]1B(O)O)c1ccc(P(C)C)[nH]1, C14H24BClNO4PS (isolated molecules, harmonic)

Harmonic vibrations (cm^-1): 11, 14, 16, 33, 40, 42, 66, 79, 90, 105, 117, 134, 149, 176, 181, 199, 202, 214, 219, 242, 254, 261, 263, 293, 299, 341, 353, 362, 376, 402, 424, 447, 461, 484, 507, 533, 543, 573, 595, 638, 650, 672, 693, 695, 708, 720, 726, 774, 784, 798, 831, 834, 854, 862, 871, 890, 894, 905, 918, 941, 950, 959, 974, 979, 994, 1035, 1049, 1058, 1062, 1067, 1077, 1104, 1128, 1134, 1152, 1156, 1167, 1182, 1212, 1213, 1248, 1252, 1265, 1294, 1294, 1301, 1308, 1317, 1331, 1336, 1337, 1340, 1349, 1362, 1374, 1396, 1409, 1428, 1448, 1451, 1462, 1464, 1466, 1476, 1478, 1486, 1488, 1502, 1507, 1509, 1606, 3030, 3033, 3037, 3038, 3042, 3050, 3055, 3062, 3075, 3114, 3118, 3119, 3120, 3122, 3132, 3132, 3134, 3146, 3152, 3234, 3248, 3652, 3669, 3849
Zero-point energy: 1005.2 kJ/mol
Entropy at 298.15 K (vibrations below 60 cm^-1 counted as 60): 716.8 J/(mol K)
Rotational constants (GHz): 0.434, 0.075, 0.072